Dissociation curves of NC(=O)CBr and O=c1cc[nH]c(=O)[nH]1 (uracil), O···H, computed (isolated molecules, molecules kept rigid in the shapes that they have in contact, zero with the same shapes far apart, ±0.1 kcal/mol)

| distance (Å) | energy (kcal/mol) |
| --- | --- |
| 1.41 | -3.4 |
| 1.61 | -12.5 |
| 1.81 | -14.5 |
| 2.01 | -13.5 |
| 2.21 | -11.5 |
| 2.51 | -8.4 |
| 2.81 | -6.0 |
| 3.31 | -3.4 |
| 3.81 | -1.9 |
| 4.81 | -0.7 |
| 5.81 | -0.3 |
| 7.81 | -0.1 |